# Conformers of C=C[C@H](OC/C=C\CC(=O)O)C(C)(C)C (computed, isolated molecules, atoms numbered as in the SMILES, hydrogens last, from a machine-learned potential, ±0.1 kcal/mol)

conformer: shape, energy above the lowest (kcal/mol)
- 1: C1-C2-C3-O4 -133°; C2-C3-O4-C5 74°; C3-O4-C5-C6 73°; O4-C5-C6-C7 -116°; C6-C7-C8-C9 118°, 0.00
- 2: C1-C2-C3-O4 -124°; C2-C3-O4-C5 67°; C3-O4-C5-C6 168°; O4-C5-C6-C7 70°; C6-C7-C8-C9 -102°; hydrogen bond O11-H···O4 1.80 Å, 0.11
- 3: C1-C2-C3-O4 16°; C2-C3-O4-C5 79°; C3-O4-C5-C6 -174°; O4-C5-C6-C7 121°; C6-C7-C8-C9 -142°, 1.89
- 4: C1-C2-C3-O4 -121°; C2-C3-O4-C5 74°; C3-O4-C5-C6 -179°; O4-C5-C6-C7 132°; C6-C7-C8-C9 125°, 2.10
- 5: C1-C2-C3-O4 -121°; C2-C3-O4-C5 75°; C3-O4-C5-C6 -173°; O4-C5-C6-C7 -114°; C6-C7-C8-C9 -123°, 2.23